Geometry and vibrations of C/N=C(/CO)CC(C)(C)C, C8H17NO, calculated (gas phase, Å, at the energy minimum):

Frequencies (harmonic, cm-1): 51, 85, 129, 164, 204, 230, 250, 255, 268, 305, 318, 332, 374, 390, 413, 423, 468, 524, 571, 668, 758, 812, 895, 932, 953, 955, 962, 1010, 1034, 1061, 1093, 1116, 1134, 1153, 1169, 1232, 1259, 1268, 1279, 1319, 1332, 1359, 1403, 1405, 1431, 1441, 1478, 1481, 1487, 1493, 1494, 1502, 1506, 1510, 1518, 1522, 1528, 1730, 2982, 3024, 3026, 3028, 3031, 3036, 3063, 3080, 3101, 3102, 3103, 3107, 3108, 3110, 3115, 3116, 3637
Zero-point energy: 641.2 kJ/mol
Entropy at 298.15 K (vibrations below 60 cm^-1 counted as 60): 441.4 J/(mol K)
Rotational constants (GHz): 1.802, 0.900, 0.713

27
C8H17NO
H 2.08 -1.50 -1.82
H -2.48 -0.20 -0.75
C -0.20 -0.46 0.82
O -2.36 -1.85 -1.96
H -1.11 1.53 -1.02
H -0.63 2.90 -0.02
H 1.32 1.02 2.50
H -1.51 -2.21 -2.24
C 0.21 1.02 0.63
H 1.28 0.75 -1.24
H -1.05 -0.48 1.50
H 2.30 0.61 0.20
H -1.83 1.76 0.58
H -2.58 -1.75 0.08
C -0.61 -1.20 -0.43
N 0.12 -1.86 -1.23
C 1.55 -2.03 -1.03
H 1.92 -1.69 -0.07
C 1.46 1.14 -0.24
H 0.61 -0.98 1.32
C -2.09 -1.22 -0.74
H -0.36 1.54 2.67
C 0.52 1.58 2.02
H 1.74 2.19 -0.34
H 1.78 -3.09 -1.15
C -0.91 1.84 0.01
H 0.83 2.63 1.95